Computed reaction energies (isolated molecules, 298.15 K, machine-learned potential, ±0.6 kcal/mol):

{"reaction": "COC(=O)CF + chlorine, ClCl ⇌ O=C(CF)OCCl + hydrogen chloride, Cl", "type": "chlorination of a saturated carbon", "reaction_enthalpy_kcal_per_mol": -27.2, "gibbs_energy_of_reaction_kcal_per_mol": -26.7, "log10_k": 19.5}
{"reaction": "COC(=O)C[SiH3] + chlorine, ClCl ⇌ COC(=O)C([SiH3])Cl + hydrogen chloride, Cl", "type": "chlorination of a saturated carbon", "reaction_enthalpy_kcal_per_mol": -22.8, "gibbs_energy_of_reaction_kcal_per_mol": -22.1, "log10_k": 16.2}
{"reaction": "COC(=O)Cc1ccc(C#N)cc1 + chlorine, ClCl ⇌ COC(=O)Cc1ccc(C#N)cc1Cl + hydrogen chloride, Cl", "type": "chlorination of the aromatic ring", "reaction_enthalpy_kcal_per_mol": -28.8, "gibbs_energy_of_reaction_kcal_per_mol": -28.0, "log10_k": 20.5}
{"reaction": "COC(=O)Cc1ccc(Cl)cc1 + methane, C ⇌ CCc1ccc(Cl)cc1 + methyl formate, COC=O", "type": "exchange of groups with methane", "reaction_enthalpy_kcal_per_mol": 8.3, "gibbs_energy_of_reaction_kcal_per_mol": 6.0, "log10_k": -4.4}
{"reaction": "COC(=O)Cc1cccs1 + chlorine, ClCl ⇌ COC(=O)Cc1cc(Cl)cs1 + hydrogen chloride, Cl", "type": "chlorination of the aromatic ring", "reaction_enthalpy_kcal_per_mol": -27.6, "gibbs_energy_of_reaction_kcal_per_mol": -27.0, "log10_k": 19.8}
{"reaction": "COCC(=O)C(=O)O + chlorine, ClCl ⇌ O=C(O)C(=O)COCCl + hydrogen chloride, Cl", "type": "chlorination of a saturated carbon", "reaction_enthalpy_kcal_per_mol": -31.6, "gibbs_energy_of_reaction_kcal_per_mol": -30.8, "log10_k": 22.6}